## Bond lengths and angles, calculated (gas phase, atoms numbered as in the SMILES, hydrogens last)

### O=[N+]([O-])C/C=N\CC1CC1

{"bond": "O1=N2", "length_angstrom": 1.220}
{"bond": "N2-O3", "length_angstrom": 1.221}
{"bond": "N2-C4", "length_angstrom": 1.488}
{"bond": "C4-C5", "length_angstrom": 1.510}
{"bond": "C5=N6", "length_angstrom": 1.266}
{"bond": "N6-C7", "length_angstrom": 1.457}
{"bond": "C7-C8", "length_angstrom": 1.507}
{"bond": "C8-C9", "length_angstrom": 1.499}
{"bond": "C9-C10", "length_angstrom": 1.505}
{"bond": "C10-C8", "length_angstrom": 1.499}

{"angle": "O1-N2-O3", "value_degrees": 125.8}
{"angle": "O1-N2-C4", "value_degrees": 117.8}
{"angle": "O3-N2-C4", "value_degrees": 116.4}
{"angle": "N2-C4-C5", "value_degrees": 109.9}
{"angle": "C4-C5-N6", "value_degrees": 124.7}
{"angle": "C5-N6-C7", "value_degrees": 118.3}
{"angle": "N6-C7-C8", "value_degrees": 111.3}
{"angle": "C7-C8-C9", "value_degrees": 120.1}
{"angle": "C7-C8-C10", "value_degrees": 120.3}
{"angle": "C9-C8-C10", "value_degrees": 60.3}
{"angle": "C8-C9-C10", "value_degrees": 59.9}
{"angle": "C9-C10-C8", "value_degrees": 59.8}

### O=[N+]([O-])C/C=N/CF

{"bond": "O1=N2", "length_angstrom": 1.218}
{"bond": "N2-O3", "length_angstrom": 1.221}
{"bond": "N2-C4", "length_angstrom": 1.496}
{"bond": "C4-C5", "length_angstrom": 1.498}
{"bond": "C5=N6", "length_angstrom": 1.266}
{"bond": "N6-C7", "length_angstrom": 1.425}
{"bond": "C7-F8", "length_angstrom": 1.384}

{"angle": "O1-N2-O3", "value_degrees": 125.8}
{"angle": "O1-N2-C4", "value_degrees": 117.7}
{"angle": "O3-N2-C4", "value_degrees": 116.5}
{"angle": "N2-C4-C5", "value_degrees": 109.9}
{"angle": "C4-C5-N6", "value_degrees": 118.5}
{"angle": "C5-N6-C7", "value_degrees": 119.2}
{"angle": "N6-C7-F8", "value_degrees": 114.3}

### O=[N+]([O-])C/C=N/Cc1ccccc1

{"bond": "O1=N2", "length_angstrom": 1.222}
{"bond": "N2-O3", "length_angstrom": 1.218}
{"bond": "N2-C4", "length_angstrom": 1.497}
{"bond": "C4-C5", "length_angstrom": 1.498}
{"bond": "C5=N6", "length_angstrom": 1.265}
{"bond": "N6-C7", "length_angstrom": 1.459}
{"bond": "C7-C8", "length_angstrom": 1.506}
{"bond": "C8:C9", "length_angstrom": 1.391}
{"bond": "C9:C10", "length_angstrom": 1.392}
{"bond": "C10:C11", "length_angstrom": 1.389}
{"bond": "C11:C12", "length_angstrom": 1.393}
{"bond": "C12:C13", "length_angstrom": 1.388}
{"bond": "C13:C8", "length_angstrom": 1.395}

{"angle": "O1-N2-O3", "value_degrees": 125.7}
{"angle": "O1-N2-C4", "value_degrees": 116.7}
{"angle": "O3-N2-C4", "value_degrees": 117.7}
{"angle": "N2-C4-C5", "value_degrees": 110.6}
{"angle": "C4-C5-N6", "value_degrees": 119.1}
{"angle": "C5-N6-C7", "value_degrees": 116.7}
{"angle": "N6-C7-C8", "value_degrees": 110.0}
{"angle": "C7-C8-C9", "value_degrees": 120.5}
{"angle": "C7-C8-C13", "value_degrees": 120.4}
{"angle": "C9-C8-C13", "value_degrees": 119.2}
{"angle": "C8-C9-C10", "value_degrees": 120.6}
{"angle": "C9-C10-C11", "value_degrees": 120.0}
{"angle": "C10-C11-C12", "value_degrees": 119.8}
{"angle": "C11-C12-C13", "value_degrees": 120.2}

### O=[N+]([O-])C/C=N\Cc1ccccc1

{"bond": "O1=N2", "length_angstrom": 1.221}
{"bond": "N2-O3", "length_angstrom": 1.220}
{"bond": "N2-C4", "length_angstrom": 1.491}
{"bond": "C4-C5", "length_angstrom": 1.510}
{"bond": "C5=N6", "length_angstrom": 1.267}
{"bond": "N6-C7", "length_angstrom": 1.466}
{"bond": "C7-C8", "length_angstrom": 1.510}
{"bond": "C8:C9", "length_angstrom": 1.393}
{"bond": "C9:C10", "length_angstrom": 1.392}
{"bond": "C10:C11", "length_angstrom": 1.389}
{"bond": "C11:C12", "length_angstrom": 1.392}
{"bond": "C12:C13", "length_angstrom": 1.389}
{"bond": "C13:C8", "length_angstrom": 1.396}

{"angle": "O1-N2-O3", "value_degrees": 125.7}
{"angle": "O1-N2-C4", "value_degrees": 116.6}
{"angle": "O3-N2-C4", "value_degrees": 117.7}
{"angle": "N2-C4-C5", "value_degrees": 109.5}
{"angle": "C4-C5-N6", "value_degrees": 126.2}
{"angle": "C5-N6-C7", "value_degrees": 118.5}
{"angle": "N6-C7-C8", "value_degrees": 113.0}
{"angle": "C7-C8-C9", "value_degrees": 120.7}
{"angle": "C7-C8-C13", "value_degrees": 120.3}
{"angle": "C9-C8-C13", "value_degrees": 119.0}
{"angle": "C8-C9-C10", "value_degrees": 120.7}
{"angle": "C9-C10-C11", "value_degrees": 120.0}
{"angle": "C10-C11-C12", "value_degrees": 119.7}
{"angle": "C11-C12-C13", "value_degrees": 120.3}

### O=[N+]([O-])C/N=C/CC(F)(F)F

{"bond": "O1=N2", "length_angstrom": 1.219}
{"bond": "N2-O3", "length_angstrom": 1.218}
{"bond": "N2-C4", "length_angstrom": 1.507}
{"bond": "C4-N5", "length_angstrom": 1.435}
{"bond": "N5=C6", "length_angstrom": 1.268}
{"bond": "C6-C7", "length_angstrom": 1.495}
{"bond": "C7-C8", "length_angstrom": 1.507}
{"bond": "C8-F9", "length_angstrom": 1.333}
{"bond": "C8-F10", "length_angstrom": 1.341}
{"bond": "C8-F11", "length_angstrom": 1.337}

{"angle": "O1-N2-O3", "value_degrees": 126.2}
{"angle": "O1-N2-C4", "value_degrees": 117.0}
{"angle": "O3-N2-C4", "value_degrees": 116.8}
{"angle": "N2-C4-N5", "value_degrees": 108.7}
{"angle": "C4-N5-C6", "value_degrees": 116.0}
{"angle": "N5-C6-C7", "value_degrees": 120.2}
{"angle": "C6-C7-C8", "value_degrees": 111.8}
{"angle": "C7-C8-F9", "value_degrees": 111.3}
{"angle": "C7-C8-F10", "value_degrees": 111.4}
{"angle": "C7-C8-F11", "value_degrees": 111.6}
{"angle": "F9-C8-F10", "value_degrees": 107.5}
{"angle": "F9-C8-F11", "value_degrees": 107.6}
{"angle": "F10-C8-F11", "value_degrees": 107.1}

### O=[N+]([O-])C/N=C\CS

{"bond": "O1=N2", "length_angstrom": 1.217}
{"bond": "N2-O3", "length_angstrom": 1.220}
{"bond": "N2-C4", "length_angstrom": 1.512}
{"bond": "C4-N5", "length_angstrom": 1.436}
{"bond": "N5=C6", "length_angstrom": 1.274}
{"bond": "C6-C7", "length_angstrom": 1.498}
{"bond": "C7-S8", "length_angstrom": 1.815}

{"angle": "O1-N2-O3", "value_degrees": 125.7}
{"angle": "O1-N2-C4", "value_degrees": 116.7}
{"angle": "O3-N2-C4", "value_degrees": 117.5}
{"angle": "N2-C4-N5", "value_degrees": 110.8}
{"angle": "C4-N5-C6", "value_degrees": 119.5}
{"angle": "N5-C6-C7", "value_degrees": 130.1}
{"angle": "C6-C7-S8", "value_degrees": 109.8}